Calculated geometry (gas phase, Å, at the energy minimum)

C#Cc1ccccc1C=O, C9H6O

16
C9H6O
C 1.69 -2.54 1.15
C 1.02 -1.67 0.65
C 0.20 -0.67 0.03
C -0.68 -1.05 -0.99
C -1.48 -0.11 -1.60
C -1.43 1.23 -1.21
C -0.57 1.61 -0.20
C 0.25 0.67 0.43
C 1.16 1.12 1.51
O 1.24 2.27 1.88
H 2.29 -3.29 1.60
H -0.71 -2.09 -1.29
H -2.16 -0.41 -2.39
H -2.07 1.96 -1.69
H -0.51 2.64 0.13
H 1.77 0.33 1.97

Rotational constants (GHz): 1.630, 1.489, 0.778

O=C1CCO1, C3H4O2

9
C3H4O2
O 1.75 1.56 -0.07
C 0.86 0.79 -0.16
C 0.03 -0.09 0.77
C -0.66 -0.51 -0.53
O 0.21 0.38 -1.29
H 0.61 -0.86 1.28
H -0.57 0.47 1.48
H -1.70 -0.20 -0.64
H -0.52 -1.54 -0.84

Rotational constants (GHz): 12.527, 5.279, 3.898